**Electron affinities of radicals (computed, gas phase, 298.15 K, ±2 kJ/mol)**

radical	anion	electron affinity (kJ/mol)
N#C[C]1CCCO1	N#C[C-]1CCCO1	96
O=C([N]C(F)C1CC1)c1ccccc1	O=C([N-]C(F)C1CC1)c1ccccc1	321
CC#CC=C([O])CCN	CC#CC=C([O-])CCN	196